## Bond dissociation enthalpies (computed, isolated molecules, 298.15 K, ±2 kJ/mol)

### C=CS(=O)(=O)CCc1ccc(N)cc1

| bond | radicals formed | bond dissociation enthalpy (kJ/mol) |
| --- | --- | --- |
| C-S | C=C[S](=O)=O + [CH2]Cc1ccc(N)cc1 | 309.8 |
| C-S | [CH]=C (vinyl radical) + Nc1ccc(CC[S](=O)=O)cc1 | 333.8 |
| C-C | [CH2]S(=O)(=O)C=C + [CH2]c1ccc(N)cc1 | 339.1 |
| C-H | C=CS(=O)(=O)C[CH]c1ccc(N)cc1 + [H] (hydrogen atom) | 364.4 |
| N-H | C=CS(=O)(=O)CCc1ccc([NH])cc1 + [H] (hydrogen atom) | 381.1 |
| C-H | C=CS(=O)(=O)[CH]Cc1ccc(N)cc1 + [H] (hydrogen atom) | 417.3 |
| C-C | [CH2]CS(=O)(=O)C=C + Nc1cc[c]cc1 | 436.7 |
| C-N | C=CS(=O)(=O)CCc1cc[c]cc1 + [NH2] (amino radical) | 437.7 |
| C-H | C=[C]S(=O)(=O)CCc1ccc(N)cc1 + [H] (hydrogen atom) | 467.1 |
| C-H | [CH]=CS(=O)(=O)CCc1ccc(N)cc1 + [H] (hydrogen atom) | 468.6 |
| C-H | C=CS(=O)(=O)CCc1c[c]c(N)cc1 + [H] (hydrogen atom) | 474.2 |
| C-H | C=CS(=O)(=O)CCc1[c]cc(N)cc1 + [H] (hydrogen atom) | 474.5 |

### C=CS(=O)(=O)CCc1ccc([N+](=O)[O-])cc1

| bond | radicals formed | bond dissociation enthalpy (kJ/mol) |
| --- | --- | --- |
| C-S | C=C[S](=O)=O + [CH2]Cc1ccc([N+](=O)[O-])cc1 | 302.6 |
| C-N | C=CS(=O)(=O)CCc1cc[c]cc1 + O=[N+][O-] | 306.7 |
| C-C | [CH2]S(=O)(=O)C=C + [CH2]c1ccc([N+](=O)[O-])cc1 | 334.5 |
| C-S | [CH]=C (vinyl radical) + O=[N+]([O-])c1ccc(CC[S](=O)=O)cc1 | 334.7 |
| C-H | C=CS(=O)(=O)C[CH]c1ccc([N+](=O)[O-])cc1 + [H] (hydrogen atom) | 364.9 |
| C-H | C=CS(=O)(=O)[CH]Cc1ccc([N+](=O)[O-])cc1 + [H] (hydrogen atom) | 417.5 |
| C-C | [CH2]CS(=O)(=O)C=C + O=[N+]([O-])c1cc[c]cc1 | 431.7 |
| C-H | [CH]=CS(=O)(=O)CCc1ccc([N+](=O)[O-])cc1 + [H] (hydrogen atom) | 464.9 |
| C-H | C=[C]S(=O)(=O)CCc1ccc([N+](=O)[O-])cc1 + [H] (hydrogen atom) | 465.2 |
| C-H | C=CS(=O)(=O)CCc1[c]cc([N+](=O)[O-])cc1 + [H] (hydrogen atom) | 473.5 |
| C-H | C=CS(=O)(=O)CCc1c[c]c([N+](=O)[O-])cc1 + [H] (hydrogen atom) | 483.5 |

### C=C(C)CCS(C)=O

| bond | radicals formed | bond dissociation enthalpy (kJ/mol) |
| --- | --- | --- |
| C-S | [CH2]CC(=C)C + C[S]=O | 228.0 |
| C-S | C=C(C)CC[S]=O + [CH3] (methyl radical) | 228.0 |
| C-C | [CH2]C(=C)C + [CH2]S(C)=O | 320.4 |
| C-H | C=C(C)[CH]CS(C)=O + [H] (hydrogen atom) | 359.6 |
| C-H | [CH2]C(=C)CCS(C)=O + [H] (hydrogen atom) | 369.1 |
| C-C | C=[C]C + [CH2]CS(C)=O | 405.6 |
| C-H | C=C(C)C[CH]S(C)=O + [H] (hydrogen atom) | 410.9 |
| C-C | C=[C]CCS(C)=O + [CH3] (methyl radical) | 416.5 |
| C-H | [CH2]S(=O)CCC(=C)C + [H] (hydrogen atom) | 423.7 |
| C-H | [CH]=C(C)CCS(C)=O + [H] (hydrogen atom) | 466.4 |

### CC(=O)NCCS(C)=O

| bond | radicals formed | bond dissociation enthalpy (kJ/mol) |
| --- | --- | --- |
| C-S | CC(=O)NCC[S]=O + [CH3] (methyl radical) | 231.4 |
| C-S | [CH2]CNC(C)=O + C[S]=O | 239.2 |
| C-C | [CH2]NC(C)=O + [CH2]S(C)=O | 359.2 |
| C-C | [CH3] (methyl radical) + CS(=O)CCN[C]=O | 372.4 |
| C-H | CC(=O)N[CH]CS(C)=O + [H] (hydrogen atom) | 375.3 |
| C-N | CC([NH])=O + [CH2]CS(C)=O | 403.8 |
| C-H | [CH2]C(=O)NCCS(C)=O + [H] (hydrogen atom) | 412.0 |
| C-N | C[C]=O (acetyl radical) + CS(=O)CC[NH] | 412.4 |
| C-H | CC(=O)NC[CH]S(C)=O + [H] (hydrogen atom) | 415.3 |
| C-H | [CH2]S(=O)CCNC(C)=O + [H] (hydrogen atom) | 425.9 |
| N-H | CC(=O)[N]CCS(C)=O + [H] (hydrogen atom) | 460.5 |

### COc1ccc(CCS(C)=O)cc1

| bond | radicals formed | bond dissociation enthalpy (kJ/mol) |
| --- | --- | --- |
| C-S | COc1ccc(CC[S]=O)cc1 + [CH3] (methyl radical) | 227.8 |
| C-S | [CH2]Cc1ccc(OC)cc1 + C[S]=O | 232.8 |
| C-O | [CH3] (methyl radical) + CS(=O)CCc1ccc([O])cc1 | 268.9 |
| C-C | [CH2]c1ccc(OC)cc1 + [CH2]S(C)=O | 326.7 |
| C-H | COc1ccc([CH]CS(C)=O)cc1 + [H] (hydrogen atom) | 361.8 |
| C-H | [CH2]Oc1ccc(CCS(C)=O)cc1 + [H] (hydrogen atom) | 408.2 |
| C-H | COc1ccc(C[CH]S(C)=O)cc1 + [H] (hydrogen atom) | 410.6 |
| C-H | [CH2]S(=O)CCc1ccc(OC)cc1 + [H] (hydrogen atom) | 422.0 |
| C-O | C[O] (methoxy radical) + CS(=O)CCc1cc[c]cc1 | 426.2 |
| C-C | COc1cc[c]cc1 + [CH2]CS(C)=O | 430.5 |
| C-H | COc1c[c]c(CCS(C)=O)cc1 + [H] (hydrogen atom) | 469.7 |
| C-H | COc1[c]cc(CCS(C)=O)cc1 + [H] (hydrogen atom) | 470.7 |

### CS(=O)CCC(F)F

| bond | radicals formed | bond dissociation enthalpy (kJ/mol) |
| --- | --- | --- |
| C-S | C[S]=O + [CH2]CC(F)F | 225.8 |
| C-S | [CH3] (methyl radical) + O=[S]CCC(F)F | 229.2 |
| C-C | [CH2]S(C)=O + [CH2]C(F)F | 384.4 |
| C-C | [CH2]CS(C)=O + F[CH]F | 393.8 |
| C-H | CS(=O)[CH]CC(F)F + [H] (hydrogen atom) | 411.8 |
| C-H | CS(=O)C[CH]C(F)F + [H] (hydrogen atom) | 418.1 |
| C-H | [CH2]S(=O)CCC(F)F + [H] (hydrogen atom) | 424.5 |
| C-H | CS(=O)CC[C](F)F + [H] (hydrogen atom) | 425.5 |
| C-F | CS(=O)CC[CH]F + [F] (fluorine atom) | 506.6 |